# Reaction enthalpies from bond strengths (calculated, isolated molecules, 298.15 K, bond dissociation enthalpies in kcal/mol, machine-learned potential, ±0.5 kcal/mol)

OCCCC(O)C(O)C(F)(F)F + N -> NO + OCCCC(O)CC(F)(F)F: ΔH 38.3 kcal/mol
  broken: O-C in OCCCC(O)C(O)C(F)(F)F 97.3, N-H in N 107.2
  formed: O-N in NO 63.6, C-H in OCCCC(O)CC(F)(F)F 102.6

C#CC(=O)C=CC(O)C(F)F + [H][H] -> C#C + O=CC=CC(O)C(F)F: ΔH -4.0 kcal/mol
  broken: C-C in C#CC(=O)C=CC(O)C(F)F 115.7, H-H in [H][H] 104.1
  formed: C-H in C#C 133.2, C-H in O=CC=CC(O)C(F)F 90.6

C=C(C)C(=O)C=CCO + [H][H] -> O + C=C(C)C(=O)C=CC: ΔH -22.9 kcal/mol
  broken: O-C in C=C(C)C(=O)C=CCO 76.2, H-H in [H][H] 104.1
  formed: O-H in O 118.6, C-H in C=C(C)C(=O)C=CC 84.6